**Reaction enthalpies from bond strengths (computed, isolated molecules, 298.15 K, bond dissociation enthalpies in kJ/mol, machine-learned potential, ±3 kJ/mol)**

CS(=O)(=O)CNc1cccc(C(F)(F)F)c1 + chloromethane, CCl → methane, C + CS(=O)(=O)CNc1ccc(Cl)c(C(F)(F)F)c1: ΔH -5 kJ/mol
  broken: H-C in CS(=O)(=O)CNc1cccc(C(F)(F)F)c1 483, C-Cl in chloromethane, CCl 350
  formed: H-C in methane, C 438, C-Cl in CS(=O)(=O)CNc1ccc(Cl)c(C(F)(F)F)c1 400

CS(=O)(=O)CNc1cccc(C2CC2)c1 + methane, C → CCS(C)(=O)=O + Nc1cccc(C2CC2)c1: ΔH -15 kJ/mol
  broken: C-N in CS(=O)(=O)CNc1cccc(C2CC2)c1 317, C-H in methane, C 438
  formed: C-C in CCS(C)(=O)=O 391, N-H in Nc1cccc(C2CC2)c1 379